**Computed enthalpies of isomers (isolated molecules, 298.15 K)**

**C6H13ClOS (±0.008 eV)**

| isomer | relative enthalpy (eV) |
| --- | --- |
| CC(C)C[C@@H](Cl)[S@@](C)=O | 0.056 |
| CC(C)C[C@@H](Cl)[S@](C)=O | 0.000 |

**C8H12N2O (±0.02 eV)**

| isomer | relative enthalpy (eV) |
| --- | --- |
| CCONc1cccc(N)c1 | 1.397 |
| C=C(C)[C@@](N)(C#N)CC(C)=O | 0.522 |
| CN(C)c1ccc(CO)nc1 | 0.419 |
| NCOc1cccc(CN)c1 | 0.123 |
| NCCOc1cccc(N)c1 | 0.073 |
| CC(C)(C)Oc1cnccn1 | 0.000 |